# Bond dissociation enthalpies (computed, isolated molecules, 298.15 K, some bonds left out, ±0.02 eV)

## O=C(C=CC1CC1)OO

bond: radicals formed | bond dissociation enthalpy (eV)
C-C: [CH]=CC(=O)OO + [CH]1CC1 | 5.014
C-H: O=C([C]=CC1CC1)OO + [H] | 4.952
C-H: O=C(C=CC1[CH]C1)OO + [H] | 4.757
C-H: O=C(C=[C]C1CC1)OO + [H] | 4.745
O-H: [O]OC(=O)C=CC1CC1 + [H] | 4.210
C-H: O=C(C=C[C]1CC1)OO + [H] | 4.145
C-O: O=[C]C=CC1CC1 + [O]O | 3.629
O-O: [O]C(=O)C=CC1CC1 + [OH] | 2.048

## O=C(O)C=CB(O)O

B-O: O=C(O)C=C[B]O + [OH] | 6.560
C-B: [CH]=CC(=O)O + O[B]O | 5.186
O-H: [O]B(O)C=CC(=O)O + [H] | 5.155
O-H: [O]C(=O)C=CB(O)O + [H] | 4.876
C-H: O=C(O)[C]=CB(O)O + [H] | 4.730
C-H: O=C(O)C=[C]B(O)O + [H] | 4.689
C-O: O=[C]C=CB(O)O + [OH] | 4.596
C-C: O=[C]O + [CH]=CB(O)O | 4.540

## O=C(O)C=CCCl

C-H: O=C(O)[C]=CCCl + [H] | 4.911
O-H: [O]C(=O)C=CCCl + [H] | 4.769
C-H: O=C(O)C=[C]CCl + [H] | 4.762
C-O: O=[C]C=CCCl + [OH] | 4.733
C-C: O=[C]O + [CH]=CCCl | 4.554
C-C: [CH]=CC(=O)O + [CH2]Cl | 4.351
C-H: O=C(O)C=C[CH]Cl + [H] | 3.540
C-Cl: [CH2]C=CC(=O)O + [Cl] | 2.891

## O=C(O)C=CCO

C-H: O=C(O)[C]=CCO + [H] | 4.866
O-H: [O]C(=O)C=CCO + [H] | 4.747
C-O: O=[C]C=CCO + [OH] | 4.722
C-H: O=C(O)C=[C]CO + [H] | 4.663
O-H: [O]CC=CC(=O)O + [H] | 4.580
C-C: O=[C]O + [CH]=CCO | 4.566
C-C: [CH]=CC(=O)O + [CH2]O | 4.312
C-O: [CH2]C=CC(=O)O + [OH] | 3.346
C-H: O=C(O)C=C[CH]O + [H] | 3.035